Isomers (calculated, gas phase, 298.15 K)

C8H12N4O3S2 (±0.03 eV)

isomer: ΔH relative to the lowest isomer listed (eV)
O=C(Nc1nnno1)[C@H]1CSC[C@@H](O)C[C@@H]1S: 0.000
O[C@H](CO[C@@H]1C[C@H]2OCS[C@H]21)Nc1nnns1: 0.967
C#CN([C@H](CO)C(C)C)S(=O)(=O)c1nnns1: 2.529

C11H15NO2 (±0.01 eV)

OC[C@H]1Cc2cccnc2C[C@@H]1CO: 0.000
OC[C@H]1Cc2cccnc2C[C@H]1CO: 0.058

C8H7NO (±0.009 eV)

CC#CCC(=O)/C=C/C#N: 0.000
CC#CCC(=O)/C=C\C#N: 0.109

C11H9FO2 (±0.03 eV)

CC(=O)CC(=C=O)c1ccc(F)cc1: 0.000
O=C(O)C=C=CCc1ccc(F)cc1: 0.157
CC(=O)OC=C=Cc1ccc(F)cc1: 0.565
C#CCC(=O)[C@H](O)c1ccc(F)cc1: 1.082
C#C[C@H](O)C(=O)Cc1ccc(F)cc1: 1.191
O=C=C(Cc1ccc(F)cc1)[C@H]1CO1: 1.357

C7H11NO4 (±0.01 eV)

CCCC(=O)O/N=C\CC(=O)O: 0.000
CCCC(=O)O/N=C/CC(=O)O: 0.015

C16H16OS (±0.012 eV)

COc1ccc(/C=C/c2cccc(SC)c2)cc1: 0.000
COc1ccc(/C=C\c2cccc(SC)c2)cc1: 0.076

C10H13NOS (±0.02 eV)

CCc1cccc(NC(=O)CS)c1: 0.000
CCc1cccc(C(=O)NCS)c1: 0.015
O=C(CS)NCCc1ccccc1: 0.048
CC(=O)NCSCc1ccccc1: 0.078
c1nc2c(s1)[C@H]1CCCC[C@@H]1OC2: 0.591
CSc1cccc(NCC(C)=O)c1: 0.707
c1ccc(OC[C@H]2CSCN2)cc1: 1.168
C=C(C)CN(C=O)Cc1cccs1: 1.169
S[C@H]1CN(c2ccccc2)CCO1: 1.237
C=C[C@H](N)OC/C=C/c1cccs1: 2.251
C=C[C@H](OC/C=C\N)c1cccs1: 2.359
COc1ccc([C@H]2C[N@]2SC)cc1: 2.590

C4H4BrNO4 (±0.009 eV)

O=C1O[C@H]([N+](=O)[O-])C[C@H]1Br: 0.000
O=C1O[C@H]([N+](=O)[O-])C[C@@H]1Br: 0.050